Distorted molecules: calculated positions (Å) and forces (kcal/mol/Å, ±0.2); atoms in the order of the SMILES, hydrogens last

## CC#C/C=C/C=C\C=C\[N+](=O)[O-]

Energy above the relaxed shape: 145.7 kcal/mol

| atom | x (Å) | y (Å) | z (Å) | Fx (kcal/mol/Å) | Fy (kcal/mol/Å) | Fz (kcal/mol/Å) |
| --- | --- | --- | --- | --- | --- | --- |
| C1 | -3.028 | -0.331 | -4.057 | 40.3 | -68.0 | -33.0 |
| C2 | -2.597 | 0.223 | -2.821 | 49.6 | 34.3 | 186.8 |
| C3 | -2.280 | 0.503 | -1.576 | -44.4 | -22.5 | -145.9 |
| C4 | -1.893 | 1.003 | -0.278 | 96.4 | -106.3 | -93.4 |
| C5 | -0.645 | 0.561 | 0.168 | -89.8 | 49.0 | 15.5 |
| C6 | -0.323 | 1.067 | 1.450 | 57.3 | -41.9 | 4.6 |
| C7 | 0.783 | 0.671 | 2.159 | -60.8 | 100.8 | 82.4 |
| C8 | 1.761 | -0.233 | 2.012 | -122.4 | -43.1 | -266.6 |
| C9 | 2.883 | -0.475 | 2.399 | 175.5 | -34.5 | 139.5 |
| N10 | 3.930 | -1.470 | 2.006 | -417.9 | 142.2 | -196.2 |
| O11 | 4.760 | -1.538 | 2.621 | 450.9 | -48.9 | 327.6 |
| O12 | 3.645 | -1.994 | 1.041 | -27.9 | -124.9 | -190.5 |
| H13 | -4.067 | -0.442 | -4.068 | -39.7 | 13.0 | -9.6 |
| H14 | -2.589 | 0.200 | -4.903 | -11.9 | 1.8 | -1.1 |
| H15 | -2.730 | -1.468 | -4.237 | 0.1 | 50.7 | 16.7 |
| H16 | -2.462 | 1.717 | 0.091 | -54.6 | 70.0 | 53.8 |
| H17 | -0.104 | -0.101 | -0.434 | 19.1 | -19.8 | -9.9 |
| H18 | -1.022 | 1.740 | 1.883 | -3.1 | 14.7 | 6.9 |
| H19 | 1.002 | 1.267 | 3.075 | -18.8 | -4.7 | -6.1 |
| H20 | 1.703 | -0.640 | 0.672 | 2.8 | 7.4 | 86.5 |
| H21 | 3.253 | -0.286 | 3.367 | -0.7 | 30.6 | 32.0 |

## C=CC(=O)CCC(=O)C=O

Energy above the relaxed shape: 67.3 kcal/mol

| atom | x (Å) | y (Å) | z (Å) | Fx (kcal/mol/Å) | Fy (kcal/mol/Å) | Fz (kcal/mol/Å) |
| --- | --- | --- | --- | --- | --- | --- |
| C1 | -1.067 | 0.580 | 2.922 | 4.3 | -137.8 | -185.8 |
| C2 | -1.384 | -0.391 | 1.931 | 124.4 | 129.3 | 48.5 |
| C3 | -0.590 | -0.476 | 0.721 | -19.1 | -3.7 | -72.0 |
| O4 | -0.960 | -1.266 | -0.175 | 16.9 | 16.4 | 30.8 |
| C5 | 0.523 | 0.543 | 0.358 | 17.0 | -75.3 | 87.5 |
| C6 | 1.222 | 0.072 | -0.900 | 114.0 | -25.9 | 162.2 |
| C7 | 0.346 | 0.173 | -1.891 | -78.6 | 44.7 | -196.7 |
| O8 | -0.325 | 1.183 | -2.156 | 6.8 | -32.2 | 18.9 |
| C9 | 0.466 | -0.871 | -3.075 | -154.7 | 79.7 | 18.7 |
| O10 | 1.224 | -1.723 | -3.055 | 97.7 | -91.6 | -10.6 |
| H11 | -1.700 | 0.594 | 3.600 | -124.0 | 11.2 | 152.3 |
| H12 | -0.344 | 1.245 | 2.885 | 79.3 | 64.2 | -10.1 |
| H13 | -2.135 | -1.024 | 1.972 | -81.9 | -63.1 | 13.4 |
| H14 | 0.106 | 1.508 | 0.423 | -5.7 | 28.8 | -12.1 |
| H15 | 1.189 | 0.401 | 1.283 | -8.1 | 14.7 | -30.8 |
| H16 | 2.134 | 0.657 | -0.922 | -1.4 | 18.0 | -22.6 |
| H17 | 1.727 | -0.926 | -0.737 | -30.1 | 13.9 | -7.4 |
| H18 | -0.504 | -0.849 | -3.773 | 43.5 | 8.6 | 15.9 |

## Nc1ccc(-c2ccc(C(=O)O)[nH]2)cc1

Energy above the relaxed shape: 46.0 kcal/mol

| atom | x (Å) | y (Å) | z (Å) | Fx (kcal/mol/Å) | Fy (kcal/mol/Å) | Fz (kcal/mol/Å) |
| --- | --- | --- | --- | --- | --- | --- |
| N1 | -1.610 | -2.503 | -3.645 | 157.4 | -34.0 | -197.5 |
| C2 | -1.143 | -1.670 | -2.766 | -14.4 | 50.4 | 102.0 |
| C3 | -2.029 | -1.594 | -1.688 | 5.2 | 24.6 | 34.9 |
| C4 | -1.682 | -0.907 | -0.537 | -7.1 | -1.9 | -1.2 |
| C5 | -0.446 | -0.266 | -0.421 | 4.7 | 1.1 | -1.3 |
| C6 | -0.099 | 0.460 | 0.796 | 0.0 | -0.4 | -0.5 |
| C7 | -0.911 | 1.072 | 1.744 | 1.0 | 0.1 | 0.6 |
| C8 | -0.075 | 1.646 | 2.722 | -0.1 | -0.2 | -0.6 |
| C9 | 1.228 | 1.371 | 2.350 | 1.2 | 0.5 | 0.5 |
| C10 | 2.515 | 1.682 | 2.937 | 0.0 | -0.7 | -1.4 |
| O11 | 3.578 | 1.343 | 2.461 | -0.8 | 0.3 | 0.5 |
| O12 | 2.420 | 2.395 | 4.075 | 0.6 | 0.3 | 0.8 |
| N13 | 1.190 | 0.658 | 1.182 | 0.1 | 0.1 | 0.2 |
| C14 | 0.432 | -0.341 | -1.505 | -3.6 | 1.1 | 4.0 |
| C15 | 0.095 | -1.034 | -2.658 | -2.9 | -7.1 | -14.1 |
| H16 | -0.969 | -2.150 | -4.731 | -47.3 | -43.7 | 85.0 |
| H17 | -2.450 | -2.520 | -4.066 | -93.9 | 10.6 | -11.0 |
| H18 | -2.987 | -2.094 | -1.748 | 1.6 | -0.6 | 0.0 |
| H19 | -2.373 | -0.879 | 0.294 | 0.0 | 0.5 | 0.9 |
| H20 | -1.985 | 1.120 | 1.706 | -0.8 | -0.1 | -0.1 |
| H21 | -0.369 | 2.205 | 3.592 | 0.1 | 0.1 | 0.1 |
| H22 | 3.329 | 2.542 | 4.367 | -0.6 | -0.2 | -0.1 |
| H23 | 2.016 | 0.289 | 0.741 | -0.4 | 0.1 | 0.2 |
| H24 | 1.386 | 0.171 | -1.468 | -0.4 | -0.3 | -0.5 |
| H25 | 0.792 | -1.077 | -3.484 | 0.4 | -0.8 | -1.3 |

## CO[C@@](O)(COC(C)=O)C(C)(C)C

Energy above the relaxed shape: 9.9 kcal/mol

| atom | x (Å) | y (Å) | z (Å) | Fx (kcal/mol/Å) | Fy (kcal/mol/Å) | Fz (kcal/mol/Å) |
| --- | --- | --- | --- | --- | --- | --- |
| C1 | 2.207 | 1.808 | -0.966 | 14.8 | -17.3 | 40.3 |
| O2 | 2.005 | 0.537 | -0.292 | -28.0 | 12.5 | -4.9 |
| C3 | 0.595 | 0.254 | 0.012 | 16.1 | 11.7 | -3.1 |
| O4 | -0.098 | 1.437 | 0.325 | 21.6 | -31.9 | 42.0 |
| C5 | 0.056 | -0.380 | -1.280 | 10.3 | 22.9 | -22.6 |
| O6 | -1.362 | -0.537 | -1.351 | -15.4 | 10.8 | -5.4 |
| C7 | -2.085 | 0.531 | -1.799 | 13.9 | 3.1 | 12.7 |
| C8 | -3.575 | 0.149 | -1.871 | 36.2 | 33.8 | 25.4 |
| O9 | -1.573 | 1.623 | -2.031 | -23.4 | -32.8 | 1.7 |
| C10 | 0.613 | -0.666 | 1.277 | -2.0 | 11.4 | -56.3 |
| C11 | -0.800 | -1.135 | 1.572 | -11.1 | 10.9 | 5.7 |
| C12 | 1.538 | -1.836 | 1.009 | -26.2 | -30.5 | -5.4 |
| C13 | 1.164 | 0.149 | 2.377 | 18.9 | -9.0 | 50.9 |
| H14 | 1.621 | 1.888 | -1.848 | -12.9 | 3.6 | -18.2 |
| H15 | 2.010 | 2.651 | -0.276 | 1.6 | -10.6 | -10.6 |
| H16 | 3.260 | 1.759 | -1.215 | 1.5 | 6.8 | -3.8 |
| H17 | -0.425 | 1.801 | -0.461 | -18.7 | 20.6 | -42.5 |
| H18 | 0.494 | -1.355 | -1.416 | -1.5 | -7.0 | 1.3 |
| H19 | 0.360 | 0.245 | -2.162 | -3.2 | -10.5 | 21.1 |
| H20 | -4.086 | 1.057 | -2.157 | -8.6 | -3.0 | -4.7 |
| H21 | -3.887 | -0.167 | -0.867 | 2.1 | 1.2 | -8.1 |
| H22 | -3.675 | -0.653 | -2.549 | -7.9 | -17.7 | -17.7 |
| H23 | -1.483 | -0.267 | 1.697 | 10.5 | -12.3 | -0.2 |
| H24 | -1.212 | -1.765 | 0.780 | 3.4 | 0.0 | 2.7 |
| H25 | -0.774 | -1.697 | 2.504 | -4.0 | -2.2 | 0.9 |
| H26 | 2.521 | -1.539 | 0.726 | 15.6 | 6.5 | 0.8 |
| H27 | 1.541 | -2.424 | 1.924 | 8.4 | -3.5 | 1.9 |
| H28 | 1.161 | -2.532 | 0.221 | 2.8 | 13.3 | 11.2 |
| H29 | 0.554 | 0.985 | 2.619 | -15.1 | 15.7 | 2.3 |
| H30 | 2.172 | 0.539 | 2.215 | -2.5 | -7.0 | -5.4 |
| H31 | 1.192 | -0.492 | 3.293 | 2.5 | 10.6 | -11.8 |